Proton affinities, computed (gas phase, 298.15 K, ±3 kJ/mol)

**CCOC1CC1OC(=O)c1cnc(OC2CC2)nn1**

{"ion_formed": "CCOC1CC1OC(=O)c1cnc(OC2CC2)[nH+]n1", "atom": "N", "proton_affinity_kj_per_mol": 909.7}
{"ion_formed": "CCOC1CC1OC(=O)c1cnc(OC2CC2)n[nH+]1", "atom": "N", "proton_affinity_kj_per_mol": 907.4}
{"ion_formed": "CCOC1CC1OC(=O)c1c[nH+]c(OC2CC2)nn1", "atom": "N", "proton_affinity_kj_per_mol": 863.2}
{"ion_formed": "CCOC1CC1OC(=[OH+])c1cnc(OC2CC2)nn1", "atom": "O", "proton_affinity_kj_per_mol": 859.6}
{"ion_formed": "CCOC1CC1[OH+]C(=O)c1cnc(OC2CC2)nn1", "atom": "O", "proton_affinity_kj_per_mol": 808.0}
{"ion_formed": "CCOC1CC1OC(=O)c1cnc([OH+]C2CC2)nn1", "atom": "O", "proton_affinity_kj_per_mol": 745.8}

**COC(=O)c1cncc(OC)c1**

{"ion_formed": "COC(=O)c1c[nH+]cc(OC)c1", "atom": "N", "proton_affinity_kj_per_mol": 936.3}
{"ion_formed": "COC(=[OH+])c1cncc(OC)c1", "atom": "O", "proton_affinity_kj_per_mol": 832.8}
{"ion_formed": "COC(=O)c1cncc([OH+]C)c1", "atom": "O", "proton_affinity_kj_per_mol": 751.7}
{"ion_formed": "COc1cncc(C(=O)[OH+]C)c1", "atom": "O", "proton_affinity_kj_per_mol": 741.6}